Calculated tautomers (gas phase, 298.15 K, ±1.2 to 3 kJ/mol)

tautomer A	tautomer B	ΔH (A to B) (kJ/mol)	ΔG (A to B) (kJ/mol)
C#CCC=CS	C#CCCC=S	3.9	3.8
CN(C)C(=S)CCN	CN(C)C(S)=CCN	70.2	70.1
COC(=O)CN=C(CC(F)F)OC	COC(O)=CN=C(CC(F)F)OC	79.0	81.1
N=CC=CC(N)=O	N=CC=CC(=N)O	46.4	51.3
O=C(Nc1ccccc1)Nc1cnccn1	OC(=Nc1cnccn1)Nc1ccccc1	35.5	37.1
O=C(Nc1ccccc1)Nc1cnccn1	OC(=Nc1ccccc1)Nc1cnccn1	62.8	63.1
O=C(Nc1ccccc1)Nc1cnccn1	O=C(N=c1cncc[nH]1)Nc1ccccc1	27.0	28.5
O=C(Nc1ccccc1)Nc1cnccn1	OC(=Nc1ccccc1)N=c1cncc[nH]1	85.0	86.4
NC(=O)c1cc([N+](=O)[O-])ccc1C=O	N=C(O)c1cc([N+](=O)[O-])ccc1C=O	52.1	53.1
CC(C)(C)CC(=O)OCO	CC(C)(C)C=C(O)OCO	120.7	118.9
CSC=COCCC(C)=O	CSC=COCC=C(C)O	39.3	42.2
CSC=COCCC(C)=O	C=C(O)CCOC=CSC	46.4	48.4